**Conformers (computed, isolated molecules, atoms numbered as in the SMILES, hydrogens last, ±0.4 kJ/mol)**

**N[C@H](O)C(=O)OCCc1ccccc1**

conformer: shape, ΔE (kJ/mol)
1: H15-N1-C2-O3 -57°; N1-C2-O3-H18 -93°; N1-C2-C4-O5 98°; C2-C4-O6-C7 177°; C4-O6-C7-C8 -104°; hydrogen bond O3-H···O5 2.14 Å, 0.00
2: H15-N1-C2-O3 58°; N1-C2-O3-H18 -84°; N1-C2-C4-O5 87°; C2-C4-O6-C7 176°; C4-O6-C7-C8 83°; hydrogen bond O3-H···O5 2.25 Å, 1.68
3: H15-N1-C2-O3 -57°; N1-C2-O3-H18 -109°; N1-C2-C4-O5 114°; C2-C4-O6-C7 177°; C4-O6-C7-C8 -68°; hydrogen bond O3-H···O5 2.04 Å, 6.66
4: H15-N1-C2-O3 -173°; N1-C2-O3-H18 -86°; N1-C2-C4-O5 107°; C2-C4-O6-C7 175°; C4-O6-C7-C8 -81°; hydrogen bond O3-H···O5 2.20 Å, 7.61
5: H15-N1-C2-O3 -57°; N1-C2-O3-H18 -68°; N1-C2-C4-O5 -108°; C2-C4-O6-C7 -173°; C4-O6-C7-C8 168°, 7.95

**N[C@H](O)C(=O)OCS**

1: H9-N1-C2-O3 57°; N1-C2-O3-H12 -86°; N1-C2-C4-O5 90°; C2-C4-O6-C7 178°; C4-O6-C7-S8 78°; hydrogen bond O3-H···O5 2.23 Å, 0.00
2: H9-N1-C2-O3 70°; N1-C2-O3-H12 171°; N1-C2-C4-O5 19°; C2-C4-O6-C7 -177°; C4-O6-C7-S8 -78°, 7.08
3: H9-N1-C2-O3 56°; N1-C2-O3-H12 -85°; N1-C2-C4-O5 88°; C2-C4-O6-C7 176°; C4-O6-C7-S8 174°; hydrogen bond O3-H···O5 2.24 Å, 8.28
4: H9-N1-C2-O3 -177°; N1-C2-O3-H12 -114°; N1-C2-C4-O5 110°; C2-C4-O6-C7 178°; C4-O6-C7-S8 78°; hydrogen bond O3-H···O5 2.07 Å, 9.64
5: H9-N1-C2-O3 -76°; N1-C2-O3-H12 -45°; N1-C2-C4-O5 -40°; C2-C4-O6-C7 179°; C4-O6-C7-S8 77°, 9.72

**N[C@H](O)C(=O)OCc1ccccc1**

1: H14-N1-C2-O3 -60°; N1-C2-O3-H17 -89°; N1-C2-C4-O5 92°; C2-C4-O6-C7 175°; C4-O6-C7-C8 -81°; hydrogen bond O3-H···O5 2.18 Å, 0.00
2: H14-N1-C2-O3 58°; N1-C2-O3-H17 -89°; N1-C2-C4-O5 93°; C2-C4-O6-C7 173°; C4-O6-C7-C8 -78°; hydrogen bond O3-H···O5 2.18 Å, 0.23
3: H14-N1-C2-O3 -60°; N1-C2-O3-H17 -83°; N1-C2-C4-O5 84°; C2-C4-O6-C7 177°; C4-O6-C7-C8 180°; hydrogen bond O3-H···O5 2.27 Å, 2.46
4: H14-N1-C2-O3 -174°; N1-C2-O3-H17 -87°; N1-C2-C4-O5 109°; C2-C4-O6-C7 179°; C4-O6-C7-C8 89°, 6.96
5: H14-N1-C2-O3 -71°; N1-C2-O3-H17 -52°; N1-C2-C4-O5 -57°; C2-C4-O6-C7 -178°; C4-O6-C7-C8 87°, 10.67

**N[C@H](S)C(=O)OCBr**

1: H9-N1-C2-S3 -59°; N1-C2-S3-H12 176°; N1-C2-C4-O5 -149°; C2-C4-O6-C7 173°; C4-O6-C7-Br8 -84°, 0.00
2: H9-N1-C2-S3 -48°; N1-C2-S3-H12 -63°; N1-C2-C4-O5 40°; C2-C4-O6-C7 -176°; C4-O6-C7-Br8 -173°, 1.09
3: H9-N1-C2-S3 66°; N1-C2-S3-H12 43°; N1-C2-C4-O5 8°; C2-C4-O6-C7 -176°; C4-O6-C7-Br8 84°, 3.82
4: H9-N1-C2-S3 -50°; N1-C2-S3-H12 171°; N1-C2-C4-O5 24°; C2-C4-O6-C7 -175°; C4-O6-C7-Br8 175°, 4.29
5: H9-N1-C2-S3 -76°; N1-C2-S3-H12 -45°; N1-C2-C4-O5 4°; C2-C4-O6-C7 178°; C4-O6-C7-Br8 -84°, 4.71

**N[C@H](S)C(=O)OCC(=O)O**

1: H11-N1-C2-S3 74°; N1-C2-S3-H14 -62°; N1-C2-C4-O5 38°; C2-C4-O6-C7 -179°; C4-O6-C7-C8 -75°, 0.00
2: H11-N1-C2-S3 -48°; N1-C2-S3-H14 169°; N1-C2-C4-O5 23°; C2-C4-O6-C7 -177°; C4-O6-C7-C8 -73°, 6.49
3: H11-N1-C2-S3 55°; N1-C2-S3-H14 80°; N1-C2-C4-O5 -130°; C2-C4-O6-C7 176°; C4-O6-C7-C8 -75°, 11.83
4: H11-N1-C2-S3 66°; N1-C2-S3-H14 41°; N1-C2-C4-O5 4°; C2-C4-O6-C7 179°; C4-O6-C7-C8 -72°, 11.85
5: H11-N1-C2-S3 -179°; N1-C2-S3-H14 45°; N1-C2-C4-O5 8°; C2-C4-O6-C7 -178°; C4-O6-C7-C8 70°, 12.19